Calculated positions (nm), relaxed molecules. Atoms in no particular order

H1: at (-0.3005, -0.3421, -0.0439)
H2: at (-0.1221, 0.3451, 0.0628)
H3: at (0.0412, 0.1976, 0.2071)
H4: at (-0.0425, 0.4593, -0.0477)
H5: at (0.2696, 0.0251, -0.0386)
H6: at (-0.1583, -0.1524, 0.0202)
C7: at (0.0820, 0.3843, 0.1089)
C8: at (-0.0770, -0.1928, -0.0392)
H9: at (-0.1574, -0.5444, -0.2250)
H10: at (0.3188, 0.2254, 0.0768)
H11: at (-0.0092, 0.2840, -0.0573)
C12: at (0.1279, 0.2578, 0.1801)
C13: at (0.1921, 0.0680, 0.0239)
H14: at (-0.0143, -0.3498, -0.1645)
C15: at (0.0465, -0.1186, -0.0416)
O16: at (0.1347, 0.4910, 0.1304)
H17: at (0.1272, -0.1586, -0.1021)
C18: at (-0.0297, 0.3679, 0.0092)
C19: at (-0.0957, -0.3089, -0.1054)
H20: at (0.1798, 0.2881, 0.2707)
C21: at (-0.2370, -0.5004, -0.1664)
C22: at (0.2208, 0.1814, 0.0903)
H23: at (-0.0144, 0.0347, 0.0875)
H24: at (-0.3306, -0.5537, -0.1614)
C25: at (-0.2192, -0.3840, -0.1021)
C26: at (0.0669, -0.0042, 0.0272)

SMILES: C=C/C=C/C=C/C=C\CC(C)=O

---

O1: at (-0.0845, 0.2003, -0.0734)
H2: at (0.0888, 0.0369, -0.0558)
C3: at (-0.0004, 0.0056, -0.0028)
S4: at (-0.0143, -0.1437, 0.0824)
O5: at (-0.1002, 0.0824, -0.0034)
H6: at (0.1105, -0.1815, 0.0531)

SMILES: [O-]/[O+]=C/S

---

C1: at (-0.0439, -0.0654, -0.1269)
H2: at (0.0003, 0.1137, 0.2497)
H3: at (-0.0834, 0.0250, -0.1737)
C4: at (-0.1387, -0.1812, -0.1544)
H5: at (0.1209, -0.0177, 0.2475)
H6: at (0.0087, -0.1351, 0.0687)
N7: at (0.0302, 0.1957, 0.0030)
H8: at (-0.2370, -0.1616, -0.1115)
H9: at (-0.1515, -0.1978, -0.2612)
Cl10: at (0.2207, 0.1942, 0.2492)
H11: at (0.1741, 0.0377, 0.0125)
C12: at (0.0768, 0.0674, 0.0542)
H13: at (0.0276, 0.1946, -0.0980)
C14: at (0.0922, 0.0777, 0.2044)
H15: at (0.0532, -0.0853, -0.1730)
C16: at (-0.0246, -0.0419, 0.0223)
H17: at (0.0954, 0.2685, 0.0296)
H18: at (-0.1010, -0.2735, -0.1103)
H19: at (-0.1203, -0.0150, 0.0678)

SMILES: CCC[C@@H](N)CCl

---

O1: at (-0.3304, 0.2783, 0.0081)
H2: at (0.1234, -0.2165, -0.1137)
H3: at (-0.0098, -0.2523, 0.0007)
C4: at (0.2706, -0.0197, 0.0433)
H5: at (-0.1469, -0.0509, 0.0948)
C6: at (-0.1163, -0.0014, 0.0044)
O7: at (0.0868, -0.0911, 0.2185)
S8: at (0.1700, -0.1513, 0.1123)
C9: at (0.0617, -0.1774, -0.0332)
H10: at (0.3225, -0.0561, -0.0451)
O11: at (0.0332, 0.0087, -0.1769)
H12: at (0.2085, 0.0662, 0.0194)
O13: at (-0.1465, 0.1851, -0.1398)
C14: at (-0.1760, 0.1130, -0.0355)
C15: at (-0.0068, -0.0514, -0.0764)
H16: at (0.3422, 0.0063, 0.1209)
H17: at (-0.0700, 0.1374, -0.1824)
N18: at (-0.2881, 0.1700, 0.0434)
O19: at (-0.3283, 0.1031, 0.1372)

SMILES: C[S@@](=O)CC(=O)/C=C(\O)[N+](=O)[O-]

---

H1: at (0.0089, 0.1695, 0.0563)
O2: at (0.2208, -0.1213, 0.2296)
H3: at (0.2083, -0.2057, 0.2739)
H4: at (0.3668, -0.0327, -0.0160)
H5: at (-0.1475, 0.2457, 0.0891)
H6: at (-0.2932, 0.1159, -0.2192)
C7: at (-0.1544, 0.0942, -0.0611)
C8: at (-0.1020, -0.0306, -0.1162)
H9: at (0.0231, -0.2026, -0.1184)
O10: at (0.2808, -0.0088, 0.0194)
C11: at (-0.0085, -0.1126, -0.0677)
O12: at (0.2416, -0.2626, 0.0155)
C13: at (-0.0981, 0.1515, 0.0658)
H14: at (-0.1445, -0.0626, -0.2105)
H15: at (-0.1115, 0.0831, 0.1494)
H16: at (-0.2944, 0.2496, -0.0913)
O17: at (0.0528, -0.0917, 0.0551)
C18: at (-0.2528, 0.1567, -0.1276)
P19: at (0.2036, -0.1349, 0.0737)

SMILES: C=C(C)/C=C\OP(=O)(O)O

---

O1: at (-0.0670, -0.2102, -0.0738)
H2: at (0.2288, 0.0284, 0.1833)
H3: at (-0.2136, -0.2370, -0.2583)
B4: at (-0.1356, -0.1099, -0.1355)
H5: at (-0.1864, 0.1081, -0.1632)
H6: at (0.3399, 0.1633, 0.0147)
O7: at (-0.2156, -0.1427, -0.2409)
H8: at (0.0397, -0.0914, 0.2657)
H9: at (-0.0549, 0.2108, 0.0014)
H10: at (0.1810, 0.1828, -0.0777)
C11: at (0.1722, 0.0686, 0.1000)
H12: at (-0.0158, -0.1785, 0.0011)
C13: at (0.2342, 0.1425, 0.0073)
C14: at (0.0294, 0.0359, 0.0975)
C15: at (-0.1288, 0.0422, -0.0991)
C16: at (-0.0555, 0.1023, -0.0041)
C17: at (-0.0230, -0.0466, 0.1898)
H18: at (-0.1288, -0.0685, 0.1918)

SMILES: C=CC(=C)/C=C\B(O)O